Enthalpies of homolysis (calculated, isolated molecules, 298.15 K, some bonds left out, ±0.02 eV)

COC(Cc1ccc2c(c1)SCCC2)Cc1cccc(CO)n1

| bond | radicals formed | enthalpy of homolysis (eV) |
| --- | --- | --- |
| C-C | CO[CH]Cc1cccc(CO)n1 + [CH2]c1ccc2c(c1)SCCC2 | 3.300 |
| C-C | CO[CH]Cc1ccc2c(c1)SCCC2 + [CH2]c1cccc(CO)n1 | 3.350 |
| C-H | COC(Cc1ccc2c(c1)SCCC2)Cc1cccc([CH]O)n1 + hydrogen atom ([H]) | 3.442 |
| C-O | methyl radical ([CH3]) + [O]C(Cc1ccc2c(c1)SCCC2)Cc1cccc(CO)n1 | 3.637 |
| C-H | COC(Cc1ccc2c(c1)SCC[CH]2)Cc1cccc(CO)n1 + hydrogen atom ([H]) | 3.674 |
| C-O | methoxy radical (C[O]) + OCc1cccc(C[CH]Cc2ccc3c(c2)SCCC3)n1 | 3.707 |
| C-O | [CH2]c1cccc(CC(Cc2ccc3c(c2)SCCC3)OC)n1 + hydroxyl radical ([OH]) | 3.725 |
| C-H | COC([CH]c1ccc2c(c1)SCCC2)Cc1cccc(CO)n1 + hydrogen atom ([H]) | 3.786 |
| C-H | COC(Cc1ccc2c(c1)S[CH]CC2)Cc1cccc(CO)n1 + hydrogen atom ([H]) | 3.966 |
| C-H | COC([CH]c1cccc(CO)n1)Cc1ccc2c(c1)SCCC2 + hydrogen atom ([H]) | 4.015 |
| C-H | CO[C](Cc1ccc2c(c1)SCCC2)Cc1cccc(CO)n1 + hydrogen atom ([H]) | 4.096 |
| C-H | [CH2]OC(Cc1ccc2c(c1)SCCC2)Cc1cccc(CO)n1 + hydrogen atom ([H]) | 4.140 |
| C-C | COC(Cc1ccc2c(c1)SCCC2)Cc1ccc[c]n1 + [CH2]O | 4.256 |
| C-H | COC(Cc1ccc2c(c1)SC[CH]C2)Cc1cccc(CO)n1 + hydrogen atom ([H]) | 4.262 |
| C-C | [CH2]C(Cc1ccc2c(c1)SCCC2)OC + OCc1ccc[c]n1 | 4.487 |
| C-C | [CH2]C(Cc1cccc(CO)n1)OC + [c]1ccc2c(c1)SCCC2 | 4.562 |
| O-H | COC(Cc1ccc2c(c1)SCCC2)Cc1cccc(C[O])n1 + hydrogen atom ([H]) | 4.609 |
| C-H | COC(Cc1ccc2c(c1)SCCC2)Cc1c[c]cc(CO)n1 + hydrogen atom ([H]) | 4.837 |
| C-H | COC(Cc1c[c]c2c(c1)SCCC2)Cc1cccc(CO)n1 + hydrogen atom ([H]) | 4.857 |
| C-H | COC(Cc1[c]cc2c(c1)SCCC2)Cc1cccc(CO)n1 + hydrogen atom ([H]) | 4.876 |
| C-H | COC(Cc1ccc2c(c1)SCCC2)Cc1[c]ccc(CO)n1 + hydrogen atom ([H]) | 4.883 |
| C-H | COC(Cc1[c]c2c(cc1)CCCS2)Cc1cccc(CO)n1 + hydrogen atom ([H]) | 4.907 |
| C-H | COC(Cc1ccc2c(c1)SCCC2)Cc1cc[c]c(CO)n1 + hydrogen atom ([H]) | 4.930 |

O=C(CCCl)Oc1ccccc1

| bond | radicals formed | enthalpy of homolysis (eV) |
| --- | --- | --- |
| C-O | O=[C]CCCl + phenoxy radical ([O]c1ccccc1) | 3.324 |
| C-Cl | [CH2]CC(=O)Oc1ccccc1 + chlorine atom ([Cl]) | 3.647 |
| C-C | [CH2]C(=O)Oc1ccccc1 + [CH2]Cl | 3.664 |
| C-H | O=C([CH]CCl)Oc1ccccc1 + hydrogen atom ([H]) | 4.124 |
| C-H | O=C(C[CH]Cl)Oc1ccccc1 + hydrogen atom ([H]) | 4.254 |
| C-O | [O]C(=O)CCCl + phenyl radical ([c]1ccccc1) | 4.404 |
| C-H | O=C(CCCl)Oc1c[c]ccc1 + hydrogen atom ([H]) | 4.901 |
| C-H | O=C(CCCl)Oc1cc[c]cc1 + hydrogen atom ([H]) | 4.919 |
| C-H | O=C(CCCl)Oc1[c]cccc1 + hydrogen atom ([H]) | 4.935 |

C=CCC=NCBr

| bond | radicals formed | enthalpy of homolysis (eV) |
| --- | --- | --- |
| C-Br | [CH2]N=CCC=C + bromine atom ([Br]) | 2.517 |
| C-N | C=CCC=[N] + [CH2]Br | 3.202 |
| C-H | C=C[CH]C=NCBr + hydrogen atom ([H]) | 3.313 |
| C-C | allyl radical ([CH2]C=C) + [CH]=NCBr | 3.344 |
| C-H | C=CCC=N[CH]Br + hydrogen atom ([H]) | 3.768 |
| C-C | vinyl radical ([CH]=C) + [CH2]C=NCBr | 3.844 |
| C-H | C=CC[C]=NCBr + hydrogen atom ([H]) | 4.272 |
| C-H | C=[C]CC=NCBr + hydrogen atom ([H]) | 4.701 |
| C-H | [CH]=CCC=NCBr + hydrogen atom ([H]) | 4.826 |

ONCc1cnc[nH]1

| bond | radicals formed | enthalpy of homolysis (eV) |
| --- | --- | --- |
| C-N | [NH]O + [CH2]c1cnc[nH]1 | 2.524 |
| N-O | hydroxyl radical ([OH]) + [NH]Cc1cnc[nH]1 | 2.787 |
| O-H | [O]NCc1cnc[nH]1 + hydrogen atom ([H]) | 3.281 |
| N-H | O[N]Cc1cnc[nH]1 + hydrogen atom ([H]) | 3.591 |
| C-H | ON[CH]c1cnc[nH]1 + hydrogen atom ([H]) | 3.758 |
| N-H | ONCC1=CN=C[N]1 + hydrogen atom ([H]) | 4.162 |
| C-C | [CH2]NO + [c]1cnc[nH]1 | 4.698 |
| C-H | ONCc1cn[c][nH]1 + hydrogen atom ([H]) | 5.053 |
| C-H | ONCc1[c]nc[nH]1 + hydrogen atom ([H]) | 5.083 |